Bond lengths and angles (computed, isolated molecules, atoms numbered as in the SMILES, hydrogens last)

CCc1cccc(/C=C\CCc2ccccc2)c1:

bond: length (Å)
- C1-C2: 1.528
- C2-C3: 1.504
- C3:C4: 1.394
- C4:C5: 1.391
- C5:C6: 1.390
- C6:C7: 1.396
- C7-C8: 1.477
- C8=C9: 1.338
- C9-C10: 1.498
- C10-C11: 1.540
- C11-C12: 1.505
- C12:C13: 1.396
- C13:C14: 1.389
- C14:C15: 1.392
- C15:C16: 1.389
- C16:C17: 1.392
- C7:C18: 1.396
- C18:C3: 1.392
- C17:C12: 1.393

angle: value (degrees)
- C1-C2-C3: 111.9
- C2-C3-C4: 120.9
- C2-C3-C18: 120.5
- C4-C3-C18: 118.6
- C3-C4-C5: 120.5
- C4-C5-C6: 120.3
- C5-C6-C7: 120.3
- C6-C7-C8: 122.3
- C6-C7-C18: 118.6
- C8-C7-C18: 119.1
- C7-C8-C9: 126.2
- C8-C9-C10: 126.8
- C9-C10-C11: 111.2
- C10-C11-C12: 112.1

CC(=O)Oc1cccnc1-c1ccco1:

bond: length (Å)
- C1-C2: 1.495
- C2=O3: 1.197
- C2-O4: 1.368
- O4-C5: 1.385
- C5:C6: 1.382
- C6:C7: 1.385
- C7:C8: 1.390
- C8:N9: 1.329
- N9:C10: 1.342
- C10-C11: 1.458
- C11:C12: 1.362
- C12:C13: 1.426
- C13:C14: 1.356
- C14:O15: 1.358
- C10:C5: 1.399
- O15:C11: 1.365

angle: value (degrees)
- C1-C2-O3: 126.9
- C1-C2-O4: 110.0
- O3-C2-O4: 123.1
- C2-O4-C5: 116.1
- O4-C5-C6: 118.0
- O4-C5-C10: 122.0
- C6-C5-C10: 119.9
- C5-C6-C7: 118.8
- C6-C7-C8: 117.9
- C7-C8-N9: 123.6
- C8-N9-C10: 118.9
- N9-C10-C11: 114.2
- N9-C10-C5: 120.8
- C11-C10-C5: 124.9

CP(C)/C=C\[C@@H]1C[C@@H]1F:

bond: length (Å)
- C1-P2: 1.839
- P2-C3: 1.839
- P2-C4: 1.815
- C4=C5: 1.340
- C5-C6: 1.471
- C6-C7: 1.528
- C7-C8: 1.480
- C8-F9: 1.368
- C8-C6: 1.498

angle: value (degrees)
- C1-P2-C3: 98.5
- C1-P2-C4: 98.4
- C3-P2-C4: 98.7
- P2-C4-C5: 125.1
- C4-C5-C6: 125.6
- C5-C6-C7: 118.3
- C5-C6-C8: 119.0
- C7-C6-C8: 58.5
- C6-C7-C8: 59.7
- C7-C8-F9: 117.1
- C7-C8-C6: 61.8
- F9-C8-C6: 117.6

CP(C)/C=C\[C@@H]1C[C@H]1F:

bond: length (Å)
- C1-P2: 1.839
- P2-C3: 1.839
- P2-C4: 1.816
- C4=C5: 1.340
- C5-C6: 1.471
- C6-C7: 1.528
- C7-C8: 1.479
- C8-F9: 1.366
- C8-C6: 1.495

angle: value (degrees)
- C1-P2-C3: 98.5
- C1-P2-C4: 98.6
- C3-P2-C4: 98.3
- P2-C4-C5: 124.9
- C4-C5-C6: 126.3
- C5-C6-C7: 119.3
- C5-C6-C8: 118.9
- C7-C6-C8: 58.6
- C6-C7-C8: 59.6
- C7-C8-F9: 117.6
- C7-C8-C6: 61.8
- F9-C8-C6: 117.3

C=C[C@@H](OC(=O)CC(F)(F)F)c1ccc(F)cc1:

bond: length (Å)
- C1=C2: 1.330
- C2-C3: 1.497
- C3-O4: 1.448
- O4-C5: 1.336
- C5=O6: 1.202
- C5-C7: 1.512
- C7-C8: 1.510
- C8-F9: 1.336
- C8-F10: 1.337
- C8-F11: 1.335
- C3-C12: 1.509
- C12:C13: 1.393
- C13:C14: 1.391
- C14:C15: 1.382
- C15-F16: 1.342
- C15:C17: 1.384
- C17:C18: 1.389
- C18:C12: 1.395

angle: value (degrees)
- C1-C2-C3: 125.6
- C2-C3-O4: 107.7
- C2-C3-C12: 113.0
- O4-C3-C12: 109.7
- C3-O4-C5: 116.0
- O4-C5-O6: 125.2
- O4-C5-C7: 111.0
- O6-C5-C7: 123.7
- C5-C7-C8: 113.2
- C7-C8-F9: 111.5
- C7-C8-F10: 110.1
- C7-C8-F11: 112.9
- F9-C8-F10: 107.5
- F9-C8-F11: 107.4